**Deprotonation enthalpies, computed (gas phase, 298.15 K, from a machine-learned potential, ±0.02 eV)**

CC(=O)OCNC(=O)C(C[N+](=O)[O-])C(C)=O:

| ion formed | atom | deprotonation enthalpy (eV) |
| --- | --- | --- |
| CC(=O)OCNC(=O)[C-](C[N+](=O)[O-])C(C)=O | C | 13.984 |
| CC(=O)OCNC(=O)C([CH-][N+](=O)[O-])C(C)=O | C | 14.540 |
| CC(=O)OC[N-]C(=O)C(C[N+](=O)[O-])C(C)=O | N | 14.551 |
| [CH2-]C(=O)C(C[N+](=O)[O-])C(=O)NCOC(C)=O | C | 14.794 |
| [CH2-]C(=O)OCNC(=O)C(C[N+](=O)[O-])C(C)=O | C | 15.158 |

CN(C)CNS(=O)(=O)CCc1ccccc1:

| ion formed | atom | deprotonation enthalpy (eV) |
| --- | --- | --- |
| CN(C)C[N-]S(=O)(=O)CCc1ccccc1 | N | 14.794 |
| CN(C)CNS(=O)(=O)[CH-]Cc1ccccc1 | C | 15.817 |

CC(C)(C)C(CN)CCO:

| ion formed | atom | deprotonation enthalpy (eV) |
| --- | --- | --- |
| CC(C)(C)C(CN)CC[O-] | O | 16.045 |

OCCC1NC1Oc1ccccc1:

| ion formed | atom | deprotonation enthalpy (eV) |
| --- | --- | --- |
| OCCC1[N-]C1Oc1ccccc1 | N | 15.575 |
| [O-]CCC1NC1Oc1ccccc1 | O | 15.701 |

CSc1nc(C(N)=O)co1:

| ion formed | atom | deprotonation enthalpy (eV) |
| --- | --- | --- |
| CSc1nc(C([NH-])=O)co1 | N | 15.520 |